**Proton affinities (computed, gas phase, 298.15 K, ±2 kJ/mol)**

**COC(CC(=O)O)(Cc1ccncc1)OC**

| ion formed | atom | proton affinity (kJ/mol) |
| --- | --- | --- |
| COC(CC(=O)O)(Cc1cc[nH+]cc1)OC | N | 968 |
| COC(CC(=O)O)(Cc1ccncc1)[OH+]C | O | 867 |
| COC(CC(O)=[OH+])(Cc1ccncc1)OC | O | 863 |

**COC(CC(=O)O)(OC)C(C)C**

| ion formed | atom | proton affinity (kJ/mol) |
| --- | --- | --- |
| COC(CC(O)=[OH+])(OC)C(C)C | O | 884 |
| COC(CC(=O)O)([OH+]C)C(C)C | O | 878 |